Calculated vibrations (isolated molecules, harmonic)

CO[C@]12CC[C@@H](Oc3ccccc3)CC[C@@H]1N2, C14H19NO2

Harmonic vibrations (cm^-1): 39, 50, 56, 116, 135, 155, 192, 215, 232, 238, 266, 297, 341, 354, 402, 420, 434, 436, 478, 514, 527, 578, 596, 622, 639, 704, 734, 764, 799, 813, 835, 861, 870, 898, 900, 945, 952, 965, 978, 995, 1008, 1014, 1017, 1044, 1054, 1065, 1080, 1095, 1106, 1115, 1128, 1159, 1170, 1185, 1194, 1218, 1227, 1238, 1261, 1274, 1280, 1300, 1320, 1326, 1343, 1346, 1359, 1367, 1373, 1398, 1417, 1470, 1481, 1489, 1490, 1497, 1499, 1503, 1518, 1523, 1532, 1634, 1651, 3012, 3029, 3042, 3052, 3065, 3088, 3090, 3092, 3099, 3103, 3109, 3131, 3148, 3181, 3188, 3202, 3209, 3213, 3518
Zero-point energy: 817.5 kJ/mol
Entropy at 298.15 K (vibrations below 60 cm^-1 counted as 60): 509.4 J/(mol K)
Rotational constants (GHz): 1.022, 0.269, 0.237

CO[C@]12CC[C@H]1CCNC2, C8H15NO

Harmonic vibrations (cm^-1): 85, 130, 162, 212, 224, 297, 313, 342, 391, 450, 495, 527, 593, 643, 717, 791, 809, 849, 882, 922, 928, 953, 972, 995, 1046, 1075, 1089, 1110, 1144, 1164, 1178, 1182, 1186, 1221, 1233, 1243, 1260, 1270, 1299, 1312, 1350, 1358, 1385, 1395, 1407, 1472, 1478, 1480, 1488, 1495, 1501, 1506, 1514, 1518, 3008, 3021, 3030, 3039, 3058, 3064, 3066, 3067, 3073, 3091, 3094, 3117, 3134, 3137, 3500
Zero-point energy: 595.4 kJ/mol
Entropy at 298.15 K (vibrations below 60 cm^-1 counted as 60): 391.8 J/(mol K)
Rotational constants (GHz): 1.933, 1.266, 0.994

CO[C@]12CC[C@H]1NCC[C@H](C[C@@H]1CC[C@H]3CCCC[C@@H]3N1)C2, C19H34N2O

Harmonic vibrations (cm^-1): 41, 46, 57, 84, 95, 127, 141, 144, 172, 195, 208, 213, 238, 244, 261, 289, 312, 329, 338, 344, 358, 369, 383, 393, 419, 431, 455, 459, 491, 511, 526, 548, 579, 600, 642, 643, 731, 775, 785, 789, 821, 827, 832, 854, 858, 872, 889, 897, 912, 919, 936, 948, 960, 966, 973, 982, 1010, 1016, 1032, 1054, 1056, 1071, 1074, 1086, 1096, 1109, 1111, 1127, 1131, 1143, 1149, 1159, 1169, 1180, 1184, 1186, 1190, 1199, 1204, 1220, 1225, 1239, 1255, 1261, 1268, 1271, 1274, 1274, 1277, 1290, 1295, 1313, 1319, 1322, 1336, 1340, 1343, 1353, 1366, 1368, 1374, 1377, 1380, 1381, 1388, 1391, 1400, 1405, 1417, 1419, 1424, 1469, 1472, 1474, 1482, 1484, 1486, 1486, 1492, 1494, 1497, 1497, 1500, 1504, 1507, 1514, 1518, 1520, 2876, 2893, 2958, 2976, 2998, 3004, 3004, 3012, 3015, 3017, 3019, 3022, 3022, 3025, 3038, 3053, 3056, 3059, 3062, 3063, 3064, 3066, 3073, 3073, 3077, 3078, 3079, 3084, 3122, 3129, 3130, 3138, 3521, 3527
Zero-point energy: 1359.2 kJ/mol
Entropy at 298.15 K (vibrations below 60 cm^-1 counted as 60): 604.5 J/(mol K)
Rotational constants (GHz): 0.542, 0.164, 0.149

CO[C@]12CC[C@]3(F)CCO[C@H]3[C@@]1([N+](=O)[O-])CCS2, C11H16FNO4S

Harmonic vibrations (cm^-1): 47, 66, 77, 92, 134, 141, 156, 181, 200, 210, 238, 249, 267, 315, 323, 330, 358, 387, 400, 420, 454, 462, 515, 553, 595, 648, 688, 701, 730, 752, 770, 799, 827, 830, 873, 903, 910, 937, 952, 966, 1001, 1003, 1023, 1036, 1049, 1093, 1116, 1131, 1138, 1172, 1178, 1181, 1187, 1195, 1216, 1232, 1248, 1256, 1271, 1282, 1311, 1320, 1328, 1365, 1370, 1374, 1381, 1387, 1400, 1428, 1472, 1483, 1485, 1489, 1493, 1502, 1507, 1517, 1531, 1613, 3022, 3022, 3058, 3058, 3079, 3081, 3088, 3092, 3104, 3110, 3120, 3124, 3145, 3149, 3153, 3166
Zero-point energy: 722.5 kJ/mol
Entropy at 298.15 K (vibrations below 60 cm^-1 counted as 60): 532.6 J/(mol K)
Rotational constants (GHz): 0.604, 0.377, 0.340

CO[C@]12CCC[C@H]([C@H](O)c3ccccc3)[C@H]1[C@@H](F)C[C@@H](CN)O2, C18H26FNO3

Harmonic vibrations (cm^-1): 27, 39, 48, 54, 80, 90, 100, 110, 134, 145, 154, 191, 199, 214, 226, 246, 269, 283, 300, 312, 340, 362, 372, 400, 409, 414, 442, 454, 475, 486, 524, 544, 555, 591, 625, 628, 674, 686, 694, 716, 766, 802, 820, 839, 840, 865, 866, 885, 903, 924, 941, 948, 953, 967, 993, 1007, 1010, 1017, 1023, 1028, 1048, 1072, 1084, 1091, 1094, 1100, 1115, 1127, 1136, 1142, 1149, 1159, 1172, 1180, 1192, 1204, 1211, 1215, 1222, 1239, 1258, 1271, 1281, 1310, 1312, 1318, 1324, 1337, 1345, 1348, 1362, 1372, 1379, 1384, 1387, 1389, 1397, 1405, 1412, 1420, 1426, 1452, 1469, 1470, 1483, 1486, 1488, 1502, 1507, 1514, 1523, 1529, 1632, 1652, 1665, 2996, 3011, 3031, 3034, 3043, 3045, 3047, 3048, 3049, 3076, 3077, 3089, 3092, 3097, 3104, 3107, 3133, 3142, 3161, 3180, 3190, 3201, 3207, 3501, 3587, 3698
Zero-point energy: 1116.8 kJ/mol
Entropy at 298.15 K (vibrations below 60 cm^-1 counted as 60): 634.9 J/(mol K)
Rotational constants (GHz): 0.365, 0.211, 0.180

CO[C@]12CCC[C@H](O)O[C@H]1CCN2[C@](C)(c1ncsn1)N(C)C, C15H26N4O3S

Harmonic vibrations (cm^-1): 38, 48, 55, 70, 103, 123, 126, 146, 155, 164, 188, 214, 230, 234, 247, 251, 268, 278, 298, 306, 318, 329, 333, 353, 367, 377, 400, 408, 414, 429, 452, 473, 500, 509, 527, 565, 586, 612, 631, 661, 676, 695, 753, 784, 799, 814, 846, 851, 853, 876, 880, 914, 922, 934, 959, 976, 1007, 1012, 1022, 1049, 1064, 1070, 1076, 1096, 1111, 1115, 1122, 1124, 1132, 1145, 1150, 1179, 1181, 1183, 1188, 1205, 1217, 1234, 1245, 1249, 1263, 1277, 1292, 1302, 1312, 1316, 1317, 1335, 1354, 1362, 1386, 1392, 1394, 1395, 1404, 1410, 1417, 1442, 1460, 1462, 1471, 1482, 1488, 1493, 1495, 1500, 1501, 1507, 1510, 1511, 1514, 1518, 1527, 1530, 1533, 2947, 2978, 2979, 3005, 3035, 3040, 3064, 3069, 3071, 3074, 3075, 3084, 3084, 3091, 3104, 3110, 3116, 3126, 3133, 3134, 3137, 3150, 3170, 3196, 3229, 3829
Zero-point energy: 1102.9 kJ/mol
Entropy at 298.15 K (vibrations below 60 cm^-1 counted as 60): 633.7 J/(mol K)
Rotational constants (GHz): 0.518, 0.161, 0.149